**Conformers (calculated, gas phase, atoms numbered as in the SMILES, hydrogens last, ±0.4 kJ/mol)**

**C=CO[C@H](/C=C/OC(F)(F)F)[C@@H]1CO1**

conformer,shape,relative energy (kJ/mol)
1,C1-C2-O3-C4 8°; C2-O3-C4-C5 -84°; O3-C4-C5-C6 -3°; C5-C6-O7-C8 -176°; C6-O7-C8-F9 -60°,0.0
2,C1-C2-O3-C4 0°; C2-O3-C4-C5 -76°; O3-C4-C5-C6 140°; C5-C6-O7-C8 179°; C6-O7-C8-F9 -179°,1.9
3,C1-C2-O3-C4 0°; C2-O3-C4-C5 -78°; O3-C4-C5-C6 -137°; C5-C6-O7-C8 -173°; C6-O7-C8-F9 179°,2.4
4,C1-C2-O3-C4 10°; C2-O3-C4-C5 -84°; O3-C4-C5-C6 -6°; C5-C6-O7-C8 -177°; C6-O7-C8-F9 180°,3.0
5,C1-C2-O3-C4 1°; C2-O3-C4-C5 -158°; O3-C4-C5-C6 5°; C5-C6-O7-C8 178°; C6-O7-C8-F9 -179°,3.2

**C=CO[C@H](/C=C\OC(F)(F)F)[C@H]1CO1**

conformer,shape,relative energy (kJ/mol)
1,C1-C2-O3-C4 -176°; C2-O3-C4-C5 -170°; O3-C4-C5-C6 148°; C5-C6-O7-C8 -166°; C6-O7-C8-F9 180°,0.0
2,C1-C2-O3-C4 168°; C2-O3-C4-C5 -70°; O3-C4-C5-C6 116°; C5-C6-O7-C8 179°; C6-O7-C8-F9 180°,2.5
3,C1-C2-O3-C4 167°; C2-O3-C4-C5 -74°; O3-C4-C5-C6 134°; C5-C6-O7-C8 -178°; C6-O7-C8-F9 179°,2.6

**C=CO[C@H](/C=C/OC(F)(F)F)CN**

conformer,shape,relative energy (kJ/mol)
1,C1-C2-O3-C4 8°; C2-O3-C4-C5 -82°; O3-C4-C5-C6 -7°; C5-C6-O7-C8 -172°; C6-O7-C8-F9 60°,0.0
2,C1-C2-O3-C4 -1°; C2-O3-C4-C5 -78°; O3-C4-C5-C6 128°; C5-C6-O7-C8 172°; C6-O7-C8-F9 -179°,1.1
3,C1-C2-O3-C4 168°; C2-O3-C4-C5 -79°; O3-C4-C5-C6 -7°; C5-C6-O7-C8 -175°; C6-O7-C8-F9 179°,1.7
4,C1-C2-O3-C4 -1°; C2-O3-C4-C5 -77°; O3-C4-C5-C6 132°; C5-C6-O7-C8 180°; C6-O7-C8-F9 61°,4.3
5,C1-C2-O3-C4 7°; C2-O3-C4-C5 -81°; O3-C4-C5-C6 -10°; C5-C6-O7-C8 1°; C6-O7-C8-F9 60°,4.5

**C=CO[C@H](/C=C\OC(F)(F)F)CN**

conformer,shape,relative energy (kJ/mol)
1,C1-C2-O3-C4 0°; C2-O3-C4-C5 -77°; O3-C4-C5-C6 134°; C5-C6-O7-C8 -177°; C6-O7-C8-F9 -180°,0.0
2,C1-C2-O3-C4 -1°; C2-O3-C4-C5 -77°; O3-C4-C5-C6 131°; C5-C6-O7-C8 -178°; C6-O7-C8-F9 60°,1.4
3,C1-C2-O3-C4 -1°; C2-O3-C4-C5 -75°; O3-C4-C5-C6 135°; C5-C6-O7-C8 -176°; C6-O7-C8-F9 60°,3.4
4,C1-C2-O3-C4 170°; C2-O3-C4-C5 -72°; O3-C4-C5-C6 126°; C5-C6-O7-C8 -178°; C6-O7-C8-F9 -61°,6.5
5,C1-C2-O3-C4 165°; C2-O3-C4-C5 -73°; O3-C4-C5-C6 123°; C5-C6-O7-C8 -173°; C6-O7-C8-F9 180°,7.0

**C=CO[C@H](/C=C/OC)C(=O)OC**

conformer,shape,relative energy (kJ/mol)
1,C1-C2-O3-C4 2°; C2-O3-C4-C5 -174°; O3-C4-C5-C6 122°; C5-C6-O7-C8 1°; O3-C4-C9-O10 38°,0.0
2,C1-C2-O3-C4 1°; C2-O3-C4-C5 -170°; O3-C4-C5-C6 -8°; C5-C6-O7-C8 1°; O3-C4-C9-O10 24°,5.4
3,C1-C2-O3-C4 1°; C2-O3-C4-C5 -173°; O3-C4-C5-C6 124°; C5-C6-O7-C8 173°; O3-C4-C9-O10 -143°,9.4
4,C1-C2-O3-C4 -162°; C2-O3-C4-C5 -176°; O3-C4-C5-C6 121°; C5-C6-O7-C8 0°; O3-C4-C9-O10 -132°,9.6
5,C1-C2-O3-C4 7°; C2-O3-C4-C5 -82°; O3-C4-C5-C6 -10°; C5-C6-O7-C8 1°; O3-C4-C9-O10 14°,10.6

**C=CO[C@H](/C=C\OC)C(=O)OC**

conformer,shape,relative energy (kJ/mol)
1,C1-C2-O3-C4 0°; C2-O3-C4-C5 -173°; O3-C4-C5-C6 129°; C5-C6-O7-C8 -168°; O3-C4-C9-O10 -142°,0.0
2,C1-C2-O3-C4 0°; C2-O3-C4-C5 -173°; O3-C4-C5-C6 128°; C5-C6-O7-C8 176°; O3-C4-C9-O10 -143°,0.0
3,C1-C2-O3-C4 1°; C2-O3-C4-C5 -172°; O3-C4-C5-C6 131°; C5-C6-O7-C8 -165°; O3-C4-C9-O10 33°,0.1
4,C1-C2-O3-C4 0°; C2-O3-C4-C5 -78°; O3-C4-C5-C6 126°; C5-C6-O7-C8 174°; O3-C4-C9-O10 -132°,3.2
5,C1-C2-O3-C4 -1°; C2-O3-C4-C5 -166°; O3-C4-C5-C6 -121°; C5-C6-O7-C8 -155°; O3-C4-C9-O10 -147°,7.1